## Proton affinities, calculated (gas phase, 298.15 K, machine-learned potential, ±0.02 eV)

### C[Si](C)(C)c1ncnn1C(F)F

ion formed,atom,proton affinity (eV)
C[Si](C)(C)c1[nH+]cnn1C(F)F,N,9.600
C[Si](C)(C)c1nc[nH+]n1C(F)F,N,8.938

### COP(=O)(OC)Oc1ccc(NC(C)=O)cc1

ion formed,atom,proton affinity (eV)
COP(=O)(OC)Oc1ccc(NC(C)=[OH+])cc1,O,9.402
COP(=[OH+])(OC)Oc1ccc(NC(C)=O)cc1,O,9.284
COP(=O)(OC)[OH+]c1ccc(NC(C)=O)cc1,O,8.058
COP(=O)(Oc1ccc(NC(C)=O)cc1)[OH+]C,O,8.049

### ON=Cn1cc(F)nn1

ion formed,atom,proton affinity (eV)
ON=Cn1cc(F)[nH+]n1,N,8.902
ON=Cn1cc(F)n[nH+]1,N,8.561
O[NH+]=Cn1cc(F)nn1,N,8.434